Bond dissociation enthalpy by substituent, computed (isolated molecules, 298.15 K, machine-learned potential, ±0.02 eV)

| substituent | molecule | product | bond dissociation enthalpy (eV) |
| --- | --- | --- | --- |
| propynyl | CC#CC1CCCO1 | CC#CC1C[CH]CO1 + [H] | 4.254 |
| methoxymethyl | COCC1CCCO1 | COCC1C[CH]CO1 + [H] | 4.285 |
| hydroxy | OC1CCCO1 | OC1C[CH]CO1 + [H] | 4.265 |
| fluoro | FC1CCCO1 | FC1C[CH]CO1 + [H] | 4.279 |
| cyclobutyl | C1CC(C2CCCO2)C1 | [CH]1COC(C2CCC2)C1 + [H] | 4.252 |
| hydroxymethyl | OCC1CCCO1 | OCC1C[CH]CO1 + [H] | 4.255 |
| allyl | C=CCC1CCCO1 | C=CCC1C[CH]CO1 + [H] | 4.247 |
| trimethylsilyl | C[Si](C)(C)C1CCCO1 | C[Si](C)(C)C1C[CH]CO1 + [H] | 4.243 |
| propargyl | C#CCC1CCCO1 | C#CCC1C[CH]CO1 + [H] | 4.245 |
| carboxymethyl | O=C(O)CC1CCCO1 | O=C(O)CC1C[CH]CO1 + [H] | 4.235 |
| methylthio | CSC1CCCO1 | CSC1C[CH]CO1 + [H] | 4.258 |
| methoxy | COC1CCCO1 | COC1C[CH]CO1 + [H] | 4.263 |

| substituent | molecule | product | bond dissociation enthalpy (eV) |
| --- | --- | --- | --- |
| chloro | N#CCCCCCCl | N#CCCCC[CH]Cl + [H] | 4.237 |
| hydroxy | N#CCCCCCO | N#CCCCC[CH]O + [H] | 4.117 |
| methylsulfonyl | CS(=O)(=O)CCCCCC#N | CS(=O)(=O)[CH]CCCCC#N + [H] | 4.340 |
| trifluoromethyl | N#CCCCCCC(F)(F)F | N#CCCCC[CH]C(F)(F)F + [H] | 4.420 |
| phenyl | N#CCCCCCc1ccccc1 | N#CCCCC[CH]c1ccccc1 + [H] | 3.852 |
| methyl | CCCCCCC#N | C[CH]CCCCC#N + [H] | 4.287 |
| tert-butyl | CC(C)(C)CCCCCC#N | CC(C)(C)[CH]CCCCC#N + [H] | 4.314 |
| acetamido | CC(=O)NCCCCCC#N | CC(=O)N[CH]CCCCC#N + [H] | 4.140 |
| cyano | N#CCCCCCC#N | N#C[CH]CCCCC#N + [H] | 4.051 |
| H | CCCCCC#N | [CH2]CCCCC#N + [H] | 4.404 |
| nitro | N#CCCCCC[N+](=O)[O-] | N#CCCCC[CH][N+](=O)[O-] + [H] | 4.206 |
| acetoxy | CC(=O)OCCCCCC#N | CC(=O)O[CH]CCCCC#N + [H] | 4.248 |

| substituent | molecule | product | bond dissociation enthalpy (eV) |
| --- | --- | --- | --- |
| hydroxy | O=[N+]([O-])c1cccc(NCO)c1 | O=[N+]([O-])c1cccc([N]CO)c1 + [H] | 3.972 |
| H | CNc1cccc([N+](=O)[O-])c1 | C[N]c1cccc([N+](=O)[O-])c1 + [H] | 3.916 |
| ethynyl | C#CCNc1cccc([N+](=O)[O-])c1 | C#CC[N]c1cccc([N+](=O)[O-])c1 + [H] | 3.951 |
| aminomethyl | NCCNc1cccc([N+](=O)[O-])c1 | NCC[N]c1cccc([N+](=O)[O-])c1 + [H] | 3.957 |
| methyl | CCNc1cccc([N+](=O)[O-])c1 | CC[N]c1cccc([N+](=O)[O-])c1 + [H] | 3.915 |
| cyclopropyl | O=[N+]([O-])c1cccc(NCC2CC2)c1 | O=[N+]([O-])c1cccc([N]CC2CC2)c1 + [H] | 3.934 |
| benzyl | O=[N+]([O-])c1cccc(NCCc2ccccc2)c1 | O=[N+]([O-])c1cccc([N]CCc2ccccc2)c1 + [H] | 3.881 |
| methylsulfonyl | CS(=O)(=O)CNc1cccc([N+](=O)[O-])c1 | CS(=O)(=O)C[N]c1cccc([N+](=O)[O-])c1 + [H] | 3.919 |
| mercapto | O=[N+]([O-])c1cccc(NCS)c1 | O=[N+]([O-])c1cccc([N]CS)c1 + [H] | 3.959 |
| phenyl | O=[N+]([O-])c1cccc(NCc2ccccc2)c1 | O=[N+]([O-])c1cccc([N]Cc2ccccc2)c1 + [H] | 3.952 |
| nitro | O=[N+]([O-])CNc1cccc([N+](=O)[O-])c1 | O=[N+]([O-])C[N]c1cccc([N+](=O)[O-])c1 + [H] | 4.104 |
| dimethylamino | CN(C)CNc1cccc([N+](=O)[O-])c1 | CN(C)C[N]c1cccc([N+](=O)[O-])c1 + [H] | 3.944 |